# Deprotonation enthalpies, computed (gas phase, 298.15 K, machine-learned potential, ±2 kJ/mol)

## C#CN1CCC(F)CC1

ion formed: atom | deprotonation enthalpy (kJ/mol)
[C-]#CN1CCC(F)CC1: C | 1582

## CC(=O)OCCc1cccc(S(C)(=O)=O)c1

[CH2-]C(=O)OCCc1cccc(S(C)(=O)=O)c1: C | 1499
[CH2-]S(=O)(=O)c1cccc(CCOC(C)=O)c1: C | 1509

## OCC1CCCCCS1

[O-]CC1CCCCCS1: O | 1553

## CSC1CCC1=O

CS[C-]1CCC1=O: C | 1483
CSC1C[CH-]C1=O: C | 1497

## CS(=O)N(C(=O)O)c1cccs1

CS(=O)N(C(=O)[O-])c1cccs1: O | 1356

## O=C(O)OCCF

O=C([O-])OCCF: O | 1399

## CC(=O)NC=NOC(=O)Cc1ccco1

CC(=O)[N-]C=NOC(=O)Cc1ccco1: N | 1410
CC(=O)NC=NOC(=O)[CH-]c1ccco1: C | 1445
[CH2-]C(=O)NC=NOC(=O)Cc1ccco1: C | 1486

## CC(O)CCC(N)=O

CC(O)CCC([NH-])=O: N | 1463
CC([O-])CCC(N)=O: O | 1485
CC(O)C[CH-]C(N)=O: C | 1522

## NCc1ccc(Cl)cn1

[NH-]Cc1ccc(Cl)cn1: N | 1607

## CN(Cc1ccc(F)cc1)C(=O)Cc1ccco1

CN(Cc1ccc(F)cc1)C(=O)[CH-]c1ccco1: C | 1472

## N#CCC1COOO1

N#C[CH-]C1COOO1: C | 1469